Proton affinities, calculated (gas phase, 298.15 K, ±2 kJ/mol):

**NC(=O)c1cccc(NC(=O)CS)c1**

| ion formed | atom | proton affinity (kJ/mol) |
| --- | --- | --- |
| NC(=[OH+])c1cccc(NC(=O)CS)c1 | O | 906.9 |
| NC(=O)c1cccc(NC(=[OH+])CS)c1 | O | 878.9 |

**FC(F)c1cccc(Cc2ccncc2)c1**

| ion formed | atom | proton affinity (kJ/mol) |
| --- | --- | --- |
| FC(F)c1cccc(Cc2cc[nH+]cc2)c1 | N | 951.3 |

**CS(=O)(=O)CSSCC(=O)O**

| ion formed | atom | proton affinity (kJ/mol) |
| --- | --- | --- |
| CS(=O)(=O)CSSCC(O)=[OH+] | O | 882.5 |
| CS(=O)(=[OH+])CSSCC(=O)O | O | 865.1 |
| CS(=O)(=O)CS[SH+]CC(=O)O | S | 796.4 |
| CS(=O)(=O)C[SH+]SCC(=O)O | S | 781.9 |